Distorted molecules: calculated positions (Å), displacements from the relaxed shape (Å), forces (eV/Å, ±0.009) and work on the way back, half of force times distance (eV); atoms in the order of the SMILES, hydrogens last

C#CC/C=N\OC(=O)Cc1ccncc1

{"atoms": ["C", "C", "C", "C", "N", "O", "C", "O", "C", "C", "C", "C", "N", "C", "C", "H", "H", "H", "H", "H", "H", "H", "H", "H", "H"],
 "positions": [[-4.843, -0.896, 2.302], [-3.708, -1.158, 2.123], [-2.253, -1.371, 1.775], [-1.534, -0.021, 1.556], [-0.335, 0.093, 1.404], [0.369, -1.124, 1.304], [1.623, -1.055, 0.853], [2.225, -2.036, 0.886], [2.217, 0.284, 0.476], [1.768, 0.631, -0.897], [1.945, -0.221, -2.035], [1.533, 0.29, -3.211], [0.927, 1.4, -3.453], [0.687, 2.156, -2.419], [1.102, 1.862, -1.12], [-5.898, -0.947, 2.468], [-1.804, -1.859, 2.598], [-2.186, -1.87, 0.834], [-2.107, 0.882, 1.62], [1.913, 1.037, 1.246], [3.303, 0.176, 0.456], [2.411, -1.117, -1.909], [1.729, -0.401, -4.066], [0.184, 3.073, -2.688], [0.842, 2.448, -0.321]],
 "displacements": [[0.013, 0.109, 0.009], [-0.023, 0.01, 0.059], [0.01, -0.038, -0.008], [0.033, -0.008, -0.048], [-0.006, -0.051, 0.054], [0.071, -0.002, 0.022], [0.009, 0.018, -0.045], [0.017, 0.075, 0.027], [0.024, 0.023, -0.024], [0.037, -0.016, -0.011], [-0.03, -0.034, -0.062], [-0.013, 0.081, 0.022], [0.021, 0.043, 0.023], [0.009, 0.008, 0.006], [0.04, 0.022, 0.006], [-0.008, -0.072, -0.025], [-0.03, 0.026, 0.011], [-0.068, 0.062, -0.048], [0.019, -0.026, -0.064], [-0.002, 0.007, 0.033], [0.031, 0.052, -0.051], [-0.075, 0.015, -0.066], [0.004, 0.024, 0.025], [0.026, -0.001, -0.054], [0.007, -0.069, -0.006]],
 "forces": [[-3.181, -0.018, 0.564], [4.239, -0.463, -1.151], [-1.909, 2.39, -0.019], [-4.216, -2.11, 1.33], [4.727, 1.503, -1.311], [-2.405, -0.168, 0.603], [-0.264, 3.782, 0.679], [2.563, -4.211, -0.41], [-0.273, 0.21, 0.635], [-0.935, 1.021, -1.379], [-0.699, 3.487, 3.342], [1.091, -3.664, -2.712], [-0.666, 0.942, -1.24], [-0.115, 1.327, 0.95], [0.662, -2.543, -1.863], [0.218, 0.377, 0.014], [0.763, -0.859, 0.415], [0.141, -0.938, -0.32], [-0.097, 0.402, 0.023], [0.283, -0.509, -0.908], [-0.174, -0.185, 0.286], [1.157, -2.395, -0.028], [-0.316, 0.858, 0.29], [-0.177, 0.246, 0.47], [-0.418, 1.517, 1.741]],
 "work": [[0.019], [0.085], [0.055], [0.093], [0.088], [0.079], [-0.018], [0.142], [0.008], [0.018], [0.152], [0.185], [0.001], [-0.008], [0.02], [0.015], [0.02], [0.026], [0.007], [0.017], [0.015], [0.06], [-0.013], [0.015], [0.059]]}

Sum of the work: 1.142 eV. Energy above the relaxed shape: 1.140 eV

C#CC1=C[C@H]1C(C)C

{"atoms": ["C", "C", "C", "C", "C", "C", "C", "C", "H", "H", "H", "H", "H", "H", "H", "H", "H", "H"],
 "positions": [[3.504, 0.468, 0.343], [2.353, 0.779, 0.036], [0.955, 1.057, -0.416], [0.219, 1.484, -1.229], [-0.586, 1.008, 0.015], [-1.206, -0.053, -0.101], [-0.74, -1.237, -0.973], [-1.213, -0.78, 1.544], [4.532, 0.273, 0.643], [0.144, 1.929, -2.238], [-0.759, 1.917, 0.662], [-2.157, 0.144, -0.054], [0.204, -1.378, -0.795], [-1.279, -2.176, -1.006], [-0.885, -0.746, -1.875], [-1.713, -1.589, 1.519], [-1.39, -0.01, 2.183], [0.09, -1.003, 1.483]],
 "displacements": [[0.07, -0.025, -0.085], [0.018, -0.016, 0.011], [-0.089, -0.065, -0.021], [-0.005, -0.114, 0.06], [-0.164, -0.102, 0.042], [-0.001, 0.135, -0.157], [0.033, -0.041, 0.025], [-0.147, -0.005, 0.086], [0.127, 0.038, -0.129], [0.056, -0.109, 0.021], [-0.007, 0.059, -0.031], [0.102, 0.087, 0.058], [-0.072, 0.091, 0.07], [0.09, -0.071, -0.085], [0.001, 0.052, 0.131], [-0.044, 0.088, -0.05], [-0.01, 0.05, -0.035], [0.114, 0.034, -0.169]],
 "forces": [[-1.128, 0.501, -0.175], [-0.579, -0.215, -0.551], [8.451, -4.347, 8.974], [-6.542, 4.56, -8.352], [10.68, 13.915, -0.771], [-4.148, -15.391, 4.456], [-5.074, 2.352, -0.134], [8.903, 4.267, -4.7], [-0.926, 0.122, -0.25], [-0.091, -0.314, 0.847], [-0.667, -1.664, -0.428], [-5.836, 0.489, -0.993], [5.342, -0.944, 0.805], [-0.454, 0.249, 0.66], [0.341, 0.043, -2.671], [-3.652, -5.617, 0.285], [-0.725, 1.655, 2.094], [-3.898, 0.339, 0.902]],
 "work": [[0.038], [0.007], [0.329], [0.494], [1.602], [1.387], [0.134], [0.867], [0.04], [-0.023], [0.04], [0.305], [0.207], [0.057], [0.174], [0.174], [-0.008], [0.293]]}

Sum of the work: 6.115 eV. Energy above the relaxed shape: 5.865 eV

CC(=O)C[C@H](Cl)CCC(N)=O

{"atoms": ["C", "C", "O", "C", "C", "Cl", "C", "C", "C", "N", "O", "H", "H", "H", "H", "H", "H", "H", "H", "H", "H", "H", "H"],
 "positions": [[0.523, 2.547, 1.102], [-0.166, 1.25, 1.791], [-1.085, 1.052, 2.255], [0.898, -0.074, 1.202], [-0.349, -1.327, 1.236], [0.993, -2.731, 0.891], [-1.173, -1.318, 0.172], [-0.594, -1.51, -1.19], [-0.303, -0.093, -1.856], [0.538, 0.101, -2.835], [-0.592, 1.049, -1.384], [0.07, 3.389, 1.721], [0.501, 2.841, 0.107], [1.596, 2.766, 1.406], [1.321, -0.026, 0.133], [1.7, -0.095, 1.955], [-0.545, -1.512, 2.241], [-1.733, -2.259, 0.448], [-1.785, -0.425, 0.341], [0.125, -2.194, -1.341], [-1.47, -1.702, -1.892], [0.67, -0.835, -3.253], [0.699, 0.842, -3.345]],
 "displacements": [[-0.057, -0.015, -0.129], [-0.142, 0.012, 0.191], [-0.014, -0.091, 0.055], [0.121, -0.081, -0.01], [-0.283, -0.074, -0.005], [-0.039, -0.051, -0.213], [-0.013, 0.02, -0.014], [0.09, -0.14, 0.069], [-0.011, -0.08, -0.048], [0.013, 0.154, 0.058], [0.086, 0.01, -0.053], [0.012, 0.025, -0.023], [0.021, 0.154, -0.045], [-0.046, 0.184, -0.071], [0.065, -0.184, -0.113], [0.115, -0.01, 0.011], [-0.02, -0.167, 0.021], [0.004, -0.018, 0.065], [0.035, 0.059, 0.008], [-0.015, -0.12, 0.041], [0.028, 0.025, 0.001], [-0.1, 0.088, 0.073], [-0.008, 0.038, 0.037]],
 "forces": [[-0.187, 2.275, 5.706], [20.63, 2.307, -13.751], [-16.856, -2.65, 9.284], [-3.941, 0.082, 0.622], [11.513, 1.582, 2.539], [-0.823, -0.277, 0.722], [-4.481, -1.943, -1.833], [-4.497, 5.26, -2.976], [0.404, 5.062, 3.787], [0.873, -10.124, -0.271], [-1.932, -2.44, 1.134], [0.043, -0.412, -1.031], [-0.901, -0.612, -1.976], [-0.908, -1.359, -0.136], [-0.833, 0.414, 1.797], [-0.36, -0.814, -0.275], [-1.211, -0.232, 1.201], [-0.626, 0.91, -1.064], [-0.412, -0.209, -0.877], [2.471, -2.15, -0.25], [0.746, -0.687, 0.898], [0.87, 1.243, -0.676], [0.419, 4.772, -2.572]],
 "work": [[0.38], [2.764], [-0.494], [0.245], [1.694], [0.054], [-0.023], [0.673], [0.296], [0.782], [0.125], [-0.007], [0.012], [0.099], [0.167], [0.018], [-0.044], [0.044], [0.017], [-0.105], [-0.002], [0.013], [-0.041]]}

Sum of the work: 6.667 eV. Energy above the relaxed shape: 6.780 eV

C#CCCSCN(C)C

{"atoms": ["C", "C", "C", "C", "S", "C", "N", "C", "C", "H", "H", "H", "H", "H", "H", "H", "H", "H", "H", "H", "H", "H"],
 "positions": [[2.393, 2.636, -2.953], [2.161, 1.539, -2.414], [1.874, 0.327, -1.737], [0.381, 0.199, -1.527], [-0.034, -1.405, -0.598], [0.246, -0.958, 1.126], [-0.895, -0.555, 1.87], [-1.483, 0.625, 1.402], [-1.813, -1.715, 2.126], [2.555, 3.485, -3.443], [2.319, -0.523, -2.321], [2.392, 0.276, -0.746], [-0.07, 1.006, -0.914], [-0.164, 0.076, -2.516], [0.64, -1.794, 1.601], [0.901, -0.065, 1.036], [-2.045, 0.531, 0.413], [-2.304, 0.965, 2.098], [-0.923, 1.469, 1.307], [-2.265, -1.9, 1.124], [-2.638, -1.458, 2.781], [-1.287, -2.517, 2.496]],
 "displacements": [[0.013, 0.026, -0.007], [-0.011, -0.023, -0.028], [0.009, 0.023, -0.027], [0.023, 0.072, -0.011], [0.026, 0.011, 0.075], [-0.005, -0.017, 0.041], [-0.009, 0.01, -0.003], [0.078, 0.006, 0.022], [0.006, -0.053, 0.065], [-0.021, -0.042, -0.001], [0.064, 0.011, -0.034], [0.024, -0.004, -0.004], [-0.012, 0.036, 0.055], [-0.027, -0.015, -0.031], [-0.082, 0.016, 0.06], [-0.069, 0.057, -0.031], [-0.009, 0.075, 0.01], [0.027, 0.053, 0.006], [-0.077, 0.032, 0.016], [0.028, 0.072, 0.004], [-0.041, -0.104, 0.024], [0.008, 0.001, 0.011]],
 "forces": [[-1.279, -5.957, 3.025], [1.245, 4.573, -2.018], [0.725, -1.625, 0.904], [-1.433, -1.589, 0.12], [-0.009, 0.21, -1.667], [-0.449, 2.491, -0.787], [0.319, -1.316, 1.687], [-5.193, -0.785, -0.33], [-1.168, 3.389, -2.627], [0.574, 2.862, -1.606], [-0.755, 0.528, 0.495], [-0.34, 0.214, -0.721], [0.462, -0.284, -0.695], [0.591, 0.378, 1.274], [1.257, -1.245, 0.682], [0.148, -0.818, 0.533], [0.625, -0.221, 0.682], [0.699, -0.553, -0.404], [2.506, 1.895, -0.118], [0.068, -0.672, 0.613], [0.178, 0.284, 0.263], [1.231, -1.757, 0.696]],
 "work": [[0.096], [0.031], [0.028], [0.074], [0.061], [0.036], [0.011], [0.209], [0.179], [0.065], [0.03], [0.003], [0.027], [0.031], [0.041], [0.037], [0.008], [0.006], [0.067], [0.022], [0.015], [-0.008]]}

Sum of the work: 1.069 eV. Energy above the relaxed shape: 1.068 eV

CC(=O)[C@H]1CC[C@H](C(C)=O)C1=O

{"atoms": ["C", "C", "O", "C", "C", "C", "C", "C", "C", "O", "C", "O", "H", "H", "H", "H", "H", "H", "H", "H", "H", "H", "H", "H"],
 "positions": [[-0.417, 2.369, -2.348], [0.568, 1.313, -1.88], [1.745, 1.455, -1.925], [-0.094, 0.089, -1.236], [0.92, -1.083, -1.115], [1.567, -0.906, 0.245], [0.425, -0.374, 1.175], [-0.475, -1.422, 1.814], [-1.359, -0.979, 2.93], [-0.378, -2.597, 1.464], [-0.514, 0.405, 0.177], [-1.419, 1.147, 0.449], [-1.177, 2.586, -1.577], [0.121, 3.304, -2.569], [-0.942, 2.012, -3.173], [-0.952, -0.17, -1.83], [1.668, -1.072, -1.885], [0.357, -2.062, -1.139], [1.977, -1.812, 0.667], [2.301, -0.132, 0.205], [0.726, 0.35, 1.936], [-1.876, -0.114, 2.614], [-1.998, -1.795, 3.241], [-0.705, -0.673, 3.773]],
 "displacements": [[-0.007, -0.02, -0.028], [0.021, -0.015, -0.021], [-0.003, 0.012, 0.013], [-0.007, 0.017, 0.023], [0.029, 0.004, -0.007], [0.034, -0.023, -0.028], [0.012, -0.039, 0.027], [-0.048, 0.005, -0.002], [-0.024, -0.008, 0.009], [-0.025, -0.018, 0.011], [-0.008, -0.008, 0.001], [-0.011, -0.002, -0.038], [-0.023, 0.006, -0.03], [-0.009, 0.009, 0.004], [0.003, -0.011, 0.025], [0.038, -0.012, -0.006], [0.036, 0.021, 0.016], [0.011, -0.032, -0.02], [0.04, -0.003, -0.006], [-0.03, 0.015, 0.008], [-0.004, -0.019, 0.018], [0.023, -0.019, 0.014], [0.003, -0.019, 0.028], [0.022, -0.005, -0.001]],
 "forces": [[0.953, 1.119, 1.647], [-2.264, 0.569, 0.623], [1.688, 0.012, -0.193], [1.491, -1.033, -0.609], [-1.324, -0.827, 0.284], [-1.453, 0.193, 1.294], [-0.56, 0.588, -1.001], [1.175, -1.783, -0.234], [1.084, -0.512, 0.594], [-0.365, 1.195, 0.256], [0.606, -0.156, 0.146], [-0.193, 0.066, 0.506], [0.414, -0.297, -0.14], [-0.221, -0.491, -0.116], [-0.814, -0.538, -1.589], [-0.513, -0.02, -0.15], [0.132, 0.025, -0.468], [0.622, 1.025, -0.026], [0.184, -0.208, -0.088], [0.674, 0.392, -0.092], [0.093, -0.13, -0.039], [-0.867, 0.959, -0.186], [-0.181, 0.041, -0.001], [-0.359, -0.191, -0.417]],
 "work": [[0.038], [0.035], [0.004], [0.021], [0.022], [0.045], [0.028], [0.032], [0.008], [0.005], [0.002], [0.009], [0.004], [0.001], [0.018], [0.009], [0.001], [0.013], [-0.004], [0.008], [-0.001], [0.02], [0.001], [0.003]]}

Sum of the work: 0.321 eV. Energy above the relaxed shape: 0.323 eV